Computed tautomers (isolated molecules, 298.15 K, machine-learned potential, ±2 kJ/mol)

tautomer A: tautomer B, ΔH (A to B) (kJ/mol), ΔG (A to B) (kJ/mol)
CP(C)C1CCC=C1O: CP(C)C1CCCC1=O, -52.5, -52.5
CP(C)C1=C(O)CCC1: CP(C)C1CCCC1=O, -29.9, -29.4
CS(=O)(=O)C1=C(O)C(c2ccco2)CC1: CS(=O)(=O)C1CCC(c2ccco2)C1=O, -17.0, -18.5
CS(=O)(=O)C1CCC(c2ccco2)=C1O: CS(=O)(=O)C1CCC(c2ccco2)C1=O, -4.9, -6.3
CS(=O)C1CCC(Cl)=C1O: CS(=O)C1CCC(Cl)C1=O, -20.6, -20.7
CS(=O)C1=C(O)C(Cl)CC1: CS(=O)C1CCC(Cl)C1=O, -12.0, -12.3
CSC1=C(O)C(c2cccs2)CC1: CSC1CCC(c2cccs2)C1=O, -28.6, -26.6
CSC1CCC(c2cccs2)=C1O: CSC1CCC(c2cccs2)C1=O, -13.6, -13.0
CSC1=C(O)CCC1: CSC1CCCC1=O, -30.7, -29.2
CSC1CCC=C1O: CSC1CCCC1=O, -41.1, -41.7
C[Si](C)(C)C1CCC(B(O)O)=C1O: C[Si](C)(C)C1CCC(B(O)O)C1=O, -35.4, -33.3
C[Si](C)(C)C1=C(O)C(B(O)O)CC1: C[Si](C)(C)C1CCC(B(O)O)C1=O, -65.2, -62.5